**Computed isomers (isolated molecules, 298.15 K)**

C9H9F (±0.5 kcal/mol)

isomer	ΔH relative to the lowest isomer listed (kcal/mol)
C=C(C)c1ccc(F)cc1	0.0
Cc1ccc(/C=C\F)cc1	0.9
C=CCc1ccc(F)cc1	4.1
F/C=C\Cc1ccccc1	5.1
Fc1ccc(C2CC2)cc1	9.6
FC[C@H]1C=CC2=CC=C[C@H]21	27.6
C#C[C@@H]1C=C[C@H](CF)C=C1	54.4
C#C/C=C/C=C/C=C/CF	63.1

C12H14O2 (±0.6 kcal/mol)

isomer	ΔH relative to the lowest isomer listed (kcal/mol)
O=C(OC1CCCC1)c1ccccc1	0.0
CO[C@H]1CCCc2ccc(C=O)cc21	19.0

C2H3F2N (±0.15 kcal/mol)

isomer	ΔH relative to the lowest isomer listed (kcal/mol)
F/C=N/CF	0.0
F/C=N\CF	1.6

C14H27BrN2O3S (±0.3 kcal/mol)

isomer	ΔH relative to the lowest isomer listed (kcal/mol)
CO[C@]1(CO)[C@@H](Br)[C@H]([C@](C)(CNN)CSC2CC2)[C@H]1CO	0.0
CO[C@]1(CO)[C@H](Br)[C@H]([C@](C)(CNN)CSC2CC2)[C@H]1CO	0.6
CO[C@]1(CO)[C@@H](Br)[C@H]([C@@](C)(CNN)CSC2CC2)[C@@H]1CO	1.3
CO[C@]1(CO)[C@@H](Br)[C@@H]([C@](C)(CNN)CSC2CC2)[C@H]1CO	12.5